Computed effects of one substituent (isolated molecules, 298.15 K, ±0.6 kcal/mol)

Bond dissociation enthalpy

| substituent | molecule | product | bond dissociation enthalpy (kcal/mol) |
| --- | --- | --- | --- |
| trifluoromethyl | O=C(CCl)CC(F)(F)F | O=C([CH]C(F)(F)F)CCl + [H] | 98.1 |
| benzyl | O=C(CCl)CCc1ccccc1 | O=C([CH]Cc1ccccc1)CCl + [H] | 91.2 |
| vinyl | C=CCC(=O)CCl | C=C[CH]C(=O)CCl + [H] | 80.1 |
| cyano | N#CCC(=O)CCl | N#C[CH]C(=O)CCl + [H] | 90.1 |
| hydroxymethyl | O=C(CCl)CCO | O=C([CH]CO)CCl + [H] | 93.2 |
| methylthio | CSCC(=O)CCl | CS[CH]C(=O)CCl + [H] | 85.4 |
| nitro | O=C(CCl)C[N+](=O)[O-] | O=C([CH][N+](=O)[O-])CCl + [H] | 95.9 |
| aminomethyl | NCCC(=O)CCl | NC[CH]C(=O)CCl + [H] | 93.0 |

| substituent | molecule | product | bond dissociation enthalpy (kcal/mol) |
| --- | --- | --- | --- |
| methylsulfonyl | CS(=O)(=O)C1CCN(c2ccccc2)CC1 | CS(=O)(=O)C1C[CH]N(c2ccccc2)CC1 + [H] | 92.1 |
| acetamido | CC(=O)NC1CCN(c2ccccc2)CC1 | CC(=O)NC1C[CH]N(c2ccccc2)CC1 + [H] | 90.9 |
| methoxy | COC1CCN(c2ccccc2)CC1 | COC1C[CH]N(c2ccccc2)CC1 + [H] | 90.1 |
| methoxycarbonyl | COC(=O)C1CCN(c2ccccc2)CC1 | COC(=O)C1C[CH]N(c2ccccc2)CC1 + [H] | 90.3 |
| trifluoromethyl | FC(F)(F)C1CCN(c2ccccc2)CC1 | FC(F)(F)C1C[CH]N(c2ccccc2)CC1 + [H] | 90.6 |
| hydroxy | OC1CCN(c2ccccc2)CC1 | OC1C[CH]N(c2ccccc2)CC1 + [H] | 90.4 |
| carbamoyl | NC(=O)C1CCN(c2ccccc2)CC1 | NC(=O)C1C[CH]N(c2ccccc2)CC1 + [H] | 91.9 |
| amino | NC1CCN(c2ccccc2)CC1 | NC1C[CH]N(c2ccccc2)CC1 + [H] | 90.3 |

Hydrolysis of the C(=O)-N bond with O

| substituent | molecule | product | reaction enthalpy (kcal/mol) |
| --- | --- | --- | --- |
| cyclopropyl | O=C(NC(CO)C1CC1)c1ccccc1 | NC(CO)C1CC1 + O=C(O)c1ccccc1 | 5.0 |
| acetoxy | CC(=O)OC(CO)NC(=O)c1ccccc1 | CC(=O)OC(N)CO + O=C(O)c1ccccc1 | 2.4 |
| H | O=C(NCCO)c1ccccc1 | NCCO + O=C(O)c1ccccc1 | 5.2 |
| fluoro | O=C(NC(F)CO)c1ccccc1 | NC(F)CO + O=C(O)c1ccccc1 | -0.8 |
| ethynyl | C#CC(CO)NC(=O)c1ccccc1 | C#CC(N)CO + O=C(O)c1ccccc1 | 3.2 |
| nitro | O=C(NC(CO)[N+](=O)[O-])c1ccccc1 | NC(CO)[N+](=O)[O-] + O=C(O)c1ccccc1 | 2.5 |
| vinyl | C=CC(CO)NC(=O)c1ccccc1 | C=CC(N)CO + O=C(O)c1ccccc1 | 5.1 |
| hydroxy | O=C(NC(O)CO)c1ccccc1 | NC(O)CO + O=C(O)c1ccccc1 | 6.8 |